Deprotonation enthalpies, calculated (isolated molecules, 298.15 K, ±0.02 eV)

methylsulfonylcyclobutane, CS(=O)(=O)C1CCC1

ion formed: atom | deprotonation enthalpy (eV)
[CH2-]S(=O)(=O)C1CCC1: C | 15.893
CS(=O)(=O)[C-]1CCC1: C | 16.120

C=CC(C#CC)NC=Cc1ccc([N+](=O)[O-])cc1

C=CC(C#CC)[N-]C=Cc1ccc([N+](=O)[O-])cc1: N | 14.628